Heats of reaction (calculated, isolated molecules, 298.15 K, ±0.7 kcal/mol)

reaction: ΔH (kcal/mol); ΔG (kcal/mol)
CC(=S)CC(C)=NO + water (O) = CC(=O)CC(C)=S + hydroxylamine (NO): 11.0; 9.2
CC=S + 2-butanone (CCC(C)=O) = CC(=O)CC(C)=S + methane (C): -6.8; -4.0
CC(=S)CC(=O)CCl + hydrogen chloride (Cl) = CC(=O)CC(C)=S + chlorine (ClCl): 24.2; 23.6
CC(=S)CC(C)(O)C#N = CC(=O)CC(C)=S + hydrogen cyanide (C#N): 11.7; -0.3
CN=C(C)CC(C)=S + water (O) = CC(=O)CC(C)=S + methylamine (CN): 0.8; -0.2
COC(C)(O)CC(C)=S = CC(=O)CC(C)=S + methanol (CO): 10.7; -3.1
acetaldehyde (CC=O) + CCC(C)=S = CC(=O)CC(C)=S + methane (C): -9.5; -7.0
CC(=S)CC(C)(O)O = CC(=O)CC(C)=S + water (O): 7.2; -5.1
ONCn1nnnc1O = ON=Cn1nnnc1O + hydrogen ([H][H]): 18.6; 10.6
methylcyclobutane (CC1CCC1) + CS(=O)CC=C=O = CS(=O)CC(=C=O)C1CCC1 + methane (C): -4.2; -1.8
CS(=O)CC(=C=O)C1CCC1Cl + hydrogen chloride (Cl) = CS(=O)CC(=C=O)C1CCC1 + chlorine (ClCl): 32.1; 31.5
CCCCC(=C=O)CS(C)=O = CS(=O)CC(=C=O)C1CCC1 + hydrogen ([H][H]): 33.2; 26.0
CC(=C=O)C1CCC1 + dimethyl sulfoxide (CS(C)=O) = CS(=O)CC(=C=O)C1CCC1 + methane (C): -4.0; -1.4
CS(=O)CC(=C=O)C1CC(Cl)C1 + hydrogen chloride (Cl) = CS(=O)CC(=C=O)C1CCC1 + chlorine (ClCl): 31.6; 30.9
CCC(C)C(=C=O)CS(C)=O = CS(=O)CC(=C=O)C1CCC1 + hydrogen ([H][H]): 35.1; 27.5
O=C(Cc1ccc(Cl)cc1Cl)OO + hydrogen chloride (Cl) = O=C(Cc1ccc(Cl)cc1)OO + chlorine (ClCl): 28.9; 28.1
CCc1ccc(Cl)cc1 + performic acid (O=COO) = O=C(Cc1ccc(Cl)cc1)OO + methane (C): -9.1; -6.8
O=C(Cc1ccc(Cl)cc1[N+](=O)[O-])OO + water (O) = O=C(Cc1ccc(Cl)cc1)OO + nitric acid (O[N+](=O)[O-]): 26.7; 24.7
O=C(O)Cc1ccc(Cl)cc1 + dimethyl sulfoxide (CS(C)=O) = O=C(Cc1ccc(Cl)cc1)OO + dimethyl sulfide (CSC): 47.6; 47.8
O=C(Cc1ccc(Cl)c([N+](=O)[O-])c1)OO + water (O) = O=C(Cc1ccc(Cl)cc1)OO + nitric acid (O[N+](=O)[O-]): 22.5; 21.0
O=C(O)Cc1ccc(Cl)cc1 + water (O) = O=C(Cc1ccc(Cl)cc1)OO + hydrogen ([H][H]): 78.1; 80.9
peracetic acid (CC(=O)OO) + Cc1ccc(Cl)cc1 = O=C(Cc1ccc(Cl)cc1)OO + methane (C): -0.7; 2.8
O=C(OO)C(Cl)c1ccc(Cl)cc1 + hydrogen chloride (Cl) = O=C(Cc1ccc(Cl)cc1)OO + chlorine (ClCl): 23.9; 23.2
ethane (CC) + O=CNc1cc(F)cc(C=O)c1 = CC(=O)Nc1cc(F)cc(C=O)c1 + methane (C): -9.0; -8.9
CC(=O)Nc1cc(F)c([N+](=O)[O-])c(C=O)c1 + water (O) = CC(=O)Nc1cc(F)cc(C=O)c1 + nitric acid (O[N+](=O)[O-]): 19.6; 18.3
CC(=O)Nc1cc(F)cc(CO)c1 = CC(=O)Nc1cc(F)cc(C=O)c1 + hydrogen ([H][H]): 14.3; 5.9
CC(=O)Nc1cc(F)cc(C(O)O)c1 = CC(=O)Nc1cc(F)cc(C=O)c1 + water (O): 3.8; -7.6
CN=Cc1cc(F)cc(NC(C)=O)c1 + water (O) = CC(=O)Nc1cc(F)cc(C=O)c1 + methylamine (CN): 5.2; 4.0
COC(O)c1cc(F)cc(NC(C)=O)c1 = CC(=O)Nc1cc(F)cc(C=O)c1 + methanol (CO): 8.7; -4.1
O=Cc1cc(F)cc(NC(=O)CCl)c1 + hydrogen chloride (Cl) = CC(=O)Nc1cc(F)cc(C=O)c1 + chlorine (ClCl): 26.5; 25.2
CC(=O)Nc1cc(F)c(Cl)c(C=O)c1 + hydrogen chloride (Cl) = CC(=O)Nc1cc(F)cc(C=O)c1 + chlorine (ClCl): 24.6; 24.1
N#CC1(O)CC1Oc1ccccc1 = O=C1CC1Oc1ccccc1 + hydrogen cyanide (C#N): 29.2; 17.6
O=C1C(Cl)C1Oc1ccccc1 + hydrogen chloride (Cl) = O=C1CC1Oc1ccccc1 + chlorine (ClCl): 24.8; 24.4
OC1(O)CC1Oc1ccccc1 = O=C1CC1Oc1ccccc1 + water (O): 20.8; 8.7
ON=C1CC1Oc1ccccc1 + water (O) = O=C1CC1Oc1ccccc1 + hydroxylamine (NO): 14.1; 12.5
CN=C1CC1Oc1ccccc1 + water (O) = O=C1CC1Oc1ccccc1 + methylamine (CN): 7.5; 6.1
O=C1CC1Oc1cccc([N+](=O)[O-])c1 + water (O) = O=C1CC1Oc1ccccc1 + nitric acid (O[N+](=O)[O-]): 30.4; 29.0
OC1CC1Oc1ccccc1 = O=C1CC1Oc1ccccc1 + hydrogen ([H][H]): 33.2; 24.2
O=C1CC1Oc1cccc(Cl)c1 + hydrogen chloride (Cl) = O=C1CC1Oc1ccccc1 + chlorine (ClCl): 29.5; 28.9